Calculated bonds broken and formed (gas phase, 298.15 K, bond dissociation enthalpies in kJ/mol, machine-learned potential, ±2 kJ/mol):

CCc1cccc(CCC(C)(C)C)c1 + BrBr (bromine) -> CC(C)(C)Br + CCc1cccc(CCBr)c1
Broken: C-C in CCc1cccc(CCC(C)(C)C)c1 361.8, Br-Br in BrBr (bromine) 192.5
Formed: C-Br in CC(C)(C)Br 297.3, C-Br in CCc1cccc(CCBr)c1 300.9
ΔH = 554.3 - 598.2 = -43.9 kJ/mol

O=C1CC(C(F)(F)F)CN1Br + Br (hydrogen bromide) -> O=C1CC(Br)CN1Br + FC(F)F (fluoroform)
Broken: C-C in O=C1CC(C(F)(F)F)CN1Br 409.3, Br-H in Br (hydrogen bromide) 364.7
Formed: C-Br in O=C1CC(Br)CN1Br 284.9, C-H in FC(F)F (fluoroform) 446.1
ΔH = 774.0 - 731.0 = 43.0 kJ/mol